Geometry of O/N=C/[C@H]1CCN[C@@H](/C=N/O)O1, C6H11N3O3, calculated (gas phase, Å, at the energy minimum):

23
O/N=C/[C@H]1CCN[C@@H](/C=N/O)O1 C6H11N3O3
O -0.2084 -4.0030 2.2503
C -0.6742 -2.0175 1.4380
H 0.0257 -4.8553 1.8768
N -0.3304 -3.1964 1.1156
H 2.0533 1.8699 0.5333
C 0.3344 0.7182 -1.5493
N -0.6494 -1.4782 -0.9398
C -0.6272 -0.4048 -1.9260
H 1.3654 0.3600 -1.5964
C -0.8256 -0.9706 0.3804
H -0.3783 -0.8296 -2.8965
C 1.0207 2.1688 0.3718
H -0.9665 1.6100 -0.0778
H -1.8300 -0.5290 0.4371
O 1.6935 4.1703 0.9881
O 0.1083 0.0512 0.7586
H -0.8241 -1.7291 2.4738
N 0.6291 3.3616 0.5742
H 0.2341 1.5655 -2.2293
H 1.2689 5.0202 1.1232
C 0.0359 1.1668 -0.1234
H 0.1855 -2.0483 -0.9825
H -1.6407 -0.0007 -2.0003

Rotational constants (GHz): 1.760, 0.428, 0.359